Binding of pairs of molecules, computed (isolated molecules, best geometry found, against the relaxed molecules far apart, from a machine-learned potential, ±0.1 kcal/mol):

pair: interaction energy (kcal/mol)
FC/C=C/P with CC#N: -4.5
CO[C@@H](C)Br with C1CO1: -5.2
SCCCl with CC(N)=O: -6.0
C[S@@](=O)/C=C/Cl with O=c1cc[nH]c(=O)[nH]1: -13.7